# Reaction enthalpies from bond strengths (calculated, gas phase, 298.15 K, bond dissociation enthalpies in kJ/mol, ±2 kJ/mol)

benzaldehyde (O=Cc1ccccc1) + water (O) → benzoic acid (O=C(O)c1ccccc1) + hydrogen ([H][H]): ΔH -16.9 kJ/mol
  broken: C-H in benzaldehyde (O=Cc1ccccc1) 380.4, O-H in water (O) 496.4
  formed: C-O in benzoic acid (O=C(O)c1ccccc1) 458.3, H-H in hydrogen ([H][H]) 435.4

benzene (c1ccccc1) + chloromethane (CCl) → toluene (Cc1ccccc1) + hydrogen chloride (Cl): ΔH -41.5 kJ/mol
  broken: C-H in benzene (c1ccccc1) 471.0, C-Cl in chloromethane (CCl) 349.7
  formed: C-C in toluene (Cc1ccccc1) 431.1, H-Cl in hydrogen chloride (Cl) 431.1